Computed bond strengths (gas phase, 298.15 K, some bonds left out, ±0.03 eV)

C[Si](C)(C)NC1(OC(F)(F)F)CCCCO1:

bond	radicals formed	bond dissociation enthalpy (eV)
C-Si	[CH3] + C[Si](C)NC1(OC(F)(F)F)CCCCO1	4.078
N-Si	C[Si](C)C + [NH]C1(OC(F)(F)F)CCCCO1	4.820
C-N	C[Si](C)(C)[NH] + FC(F)(F)O[C]1CCCCO1	4.281
C-O	C[Si](C)(C)N[C]1CCCCO1 + [O]C(F)(F)F	4.318
C-O	C[Si](C)(C)NC1([O])CCCCO1 + F[C](F)F	4.435
C-F	C[Si](C)(C)NC1(O[C](F)F)CCCCO1 + [F]	5.521
C-H	[CH2][Si](C)(C)NC1(OC(F)(F)F)CCCCO1 + [H]	4.421
N-H	C[Si](C)(C)[N]C1(OC(F)(F)F)CCCCO1 + [H]	4.644
C-H	C[Si](C)(C)NC1(OC(F)(F)F)[CH]CCCO1 + [H]	4.356
C-H	C[Si](C)(C)NC1(OC(F)(F)F)C[CH]CCO1 + [H]	4.337
C-H	C[Si](C)(C)NC1(OC(F)(F)F)CC[CH]CO1 + [H]	4.349
C-H	C[Si](C)(C)NC1(OC(F)(F)F)CCC[CH]O1 + [H]	4.254

C[Si](C)(C)NS(=O)(=O)COc1nnsn1:

bond	radicals formed	bond dissociation enthalpy (eV)
C-Si	[CH3] + C[Si](C)NS(=O)(=O)COc1nnsn1	4.135
N-Si	C[Si](C)C + [NH]S(=O)(=O)COc1nnsn1	5.166
N-S	C[Si](C)(C)[NH] + O=[S](=O)COc1nnsn1	3.871
C-S	C[Si](C)(C)N[S](=O)=O + [CH2]Oc1nnsn1	3.071
C-O	C[Si](C)(C)NS(=O)(=O)C[O] + [c]1nnsn1	4.722
C-H	[CH2][Si](C)(C)NS(=O)(=O)COc1nnsn1 + [H]	4.410
N-H	C[Si](C)(C)[N]S(=O)(=O)COc1nnsn1 + [H]	4.706
C-H	C[Si](C)(C)NS(=O)(=O)[CH]Oc1nnsn1 + [H]	4.354

C[Si](C)(C)Nc1cccnc1:

bond	radicals formed	bond dissociation enthalpy (eV)
C-Si	[CH3] + C[Si](C)Nc1cccnc1	4.021
N-Si	C[Si](C)C + [NH]c1cccnc1	4.175
C-N	C[Si](C)(C)[NH] + [c]1cccnc1	4.776
C-H	[CH2][Si](C)(C)Nc1cccnc1 + [H]	4.369
N-H	C[Si](C)(C)[N]c1cccnc1 + [H]	4.168
C-H	C[Si](C)(C)Nc1[c]ccnc1 + [H]	4.824
C-H	C[Si](C)(C)Nc1c[c]cnc1 + [H]	4.881
C-H	C[Si](C)(C)Nc1cc[c]nc1 + [H]	4.703
C-H	C[Si](C)(C)Nc1[c]nccc1 + [H]	4.554

C[Si](C)(C)OB(O)C1CCC2CCCCC2C1:

bond	radicals formed	bond dissociation enthalpy (eV)
C-Si	[CH3] + C[Si](C)OB(O)C1CCC2CCCCC2C1	4.129
O-Si	C[Si](C)C + [O]B(O)C1CCC2CCCCC2C1	5.615
B-O	C[Si](C)(C)[O] + O[B]C1CCC2CCCCC2C1	6.577
B-O	C[Si](C)(C)O[B]C1CCC2CCCCC2C1 + [OH]	6.403
C-B	C[Si](C)(C)O[B]O + [CH]1CCC2CCCCC2C1	4.337
C-H	[CH2][Si](C)(C)OB(O)C1CCC2CCCCC2C1 + [H]	4.426
O-H	C[Si](C)(C)OB([O])C1CCC2CCCCC2C1 + [H]	4.854
C-H	C[Si](C)(C)OB(O)[C]1CCC2CCCCC2C1 + [H]	3.910
C-H	C[Si](C)(C)OB(O)C1[CH]CC2CCCCC2C1 + [H]	4.218
C-H	C[Si](C)(C)OB(O)C1C[CH]C2CCCCC2C1 + [H]	4.256
C-H	C[Si](C)(C)OB(O)C1CC[C]2CCCCC2C1 + [H]	4.248
C-H	C[Si](C)(C)OB(O)C1CCC2[CH]CCCC2C1 + [H]	4.302
C-H	C[Si](C)(C)OB(O)C1CCC2C[CH]CCC2C1 + [H]	4.291
C-H	C[Si](C)(C)OB(O)C1CCC2CC[CH]CC2C1 + [H]	4.291
C-H	C[Si](C)(C)OB(O)C1CCC2CCC[CH]C2C1 + [H]	4.303
C-H	C[Si](C)(C)OB(O)C1CCC2CCCC[C]2C1 + [H]	4.240
C-H	C[Si](C)(C)OB(O)C1[CH]C2CCCCC2CC1 + [H]	4.304

C[Si](C)(C)OB(O)Nc1cncs1:

bond	radicals formed	bond dissociation enthalpy (eV)
C-Si	[CH3] + C[Si](C)OB(O)Nc1cncs1	4.127
O-Si	C[Si](C)C + [O]B(O)Nc1cncs1	5.842
B-O	C[Si](C)(C)[O] + O[B]Nc1cncs1	6.497
B-O	C[Si](C)(C)O[B]Nc1cncs1 + [OH]	6.306
B-N	C[Si](C)(C)O[B]O + [NH]c1cncs1	4.661
C-N	C[Si](C)(C)OB([NH])O + [c]1cncs1	5.050
C-H	[CH2][Si](C)(C)OB(O)Nc1cncs1 + [H]	4.408
O-H	C[Si](C)(C)OB([O])Nc1cncs1 + [H]	4.793
N-H	C[Si](C)(C)OB(O)[N]c1cncs1 + [H]	3.919
C-H	C[Si](C)(C)OB(O)Nc1[c]ncs1 + [H]	4.974
C-H	C[Si](C)(C)OB(O)Nc1cn[c]s1 + [H]	4.784

C[Si](C)(C)OC(=O)c1ncnn1C#N:

bond	radicals formed	bond dissociation enthalpy (eV)
C-Si	[CH3] + C[Si](C)OC(=O)c1ncnn1C#N	4.160
O-Si	C[Si](C)C + N#Cn1ncnc1C([O])=O	5.638
C-O	C[Si](C)(C)[O] + N#Cn1ncnc1[C]=O	4.949
C-C	C[Si](C)(C)O[C]=O + N#Cn1[c]ncn1	4.692
C-N	C[Si](C)(C)OC(=O)C1=NC=N[N]1 + [C]#N	4.801
C-H	[CH2][Si](C)(C)OC(=O)c1ncnn1C#N + [H]	4.411
C-H	C[Si](C)(C)OC(=O)c1n[c]nn1C#N + [H]	5.188